## Calculated enthalpies of isomers (gas phase, 298.15 K, ±0.2 kcal/mol)

### C8H12O3S

isomer,ΔH relative to the lowest isomer listed (kcal/mol)
C=CO[C@@H](/C=C/SC)OC(C)=O,0.0
C=CO[C@@H](/C=C\SC)OC(C)=O,0.3

### C9H13NO3

isomer,ΔH relative to the lowest isomer listed (kcal/mol)
C=C(C)CC(=O)/C=C(/O)NC(C)=O,0.0
C=C(C)CC(=O)/C=C(\O)NC(C)=O,1.5